# Reaction thermochemistry (calculated, isolated molecules, 298.15 K, ±3 kJ/mol)

reaction: heat of reaction (kJ/mol); Gibbs energy of reaction (kJ/mol)
CCOCC(F)(F)F + ClCl → CC(Cl)OCC(F)(F)F + Cl: -142; -137